Enthalpies of isomers, computed (isolated molecules, 298.15 K)

**C13H12F4 (±3 kJ/mol)**

isomer: enthalpy above the lowest of these (kJ/mol)
F[C@@H]1C=CCC[C@H]1c1ccc(C(F)(F)F)cc1: 0
FC[C@@H]1C[C@H]1/C=C/c1ccc(C(F)(F)F)cc1: 101
FC/C=C/[C@@H]1C[C@H]1c1ccc(C(F)(F)F)cc1: 111
FC/C(=C/c1ccc(C(F)(F)F)cc1)C1CC1: 113

**C5H6BrN4P (±0.9 kJ/mol)**

C[P@@](c1cnn[nH]1)[C@H](Br)C#N: 0
C[P@@](c1cnn[nH]1)[C@@H](Br)C#N: 3